Computed reaction thermochemistry (isolated molecules, 298.15 K, machine-learned potential, ±0.7 kcal/mol)

reaction                                                                     type                                                heat of reaction (kcal/mol)  Gibbs energy of reaction (kcal/mol)
CC(=O)CC(O)CN(C)C + hydrogen cyanide (C#N) ⇌ CN(C)CC(O)CC(C)(O)C#N           addition of hydrogen cyanide to the carbonyl group  -14.5                        -2.5
C#CCCC(O)(OC)C1CO1 + hydrogen ([H][H]) ⇌ C=CCCC(O)(OC)C1CO1                  hydrogenation of the C#C bond to C=C                -37.7                        -28.1
C=CC1CC(C(=O)OC)C(=O)O1 + hydrogen chloride (Cl) ⇌ COC(=O)C1CC(C(C)Cl)OC1=O  addition of hydrogen chloride to the C=C bond       -18.1                        -7.3